Enthalpies of isomers, computed (gas phase, 298.15 K, from a machine-learned potential, ±0.3 kcal/mol)

**C12H10F4N4O4**

| isomer | relative enthalpy (kcal/mol) |
| --- | --- |
| O[C@@H]1Cc2c(coc2/C(=N\c2nnco2)OC(F)(F)F)C[C@@H](F)N1 | 0.0 |
| O[C@@H]1Cc2c(coc2/C(=N\c2nnco2)OC(F)(F)F)C[C@H](F)N1 | 0.8 |
| O[C@@H]1Cc2c(coc2/C(=N/c2nnco2)OC(F)(F)F)C[C@H](F)N1 | 3.5 |
| O[C@@H]1Cc2c(coc2/C(=N/c2nnco2)OC(F)(F)F)C[C@@H](F)N1 | 5.6 |

**C6H14NP**

| isomer | relative enthalpy (kcal/mol) |
| --- | --- |
| CCC/N=C/P(C)C | 0.0 |
| CCC/N=C\P(C)C | 2.7 |